Isomers of C12H15BrN2O6S3, calculated (gas phase, 298.15 K, machine-learned potential, ±4 kJ/mol)

isomer: ΔH relative to the lowest isomer listed (kJ/mol)
CC(=O)[C@]1(C(N)=O)C[C@](/C(S)=N/O)(S(=O)(=O)CCOC#CS)[C@H]1Br: 39.6
COC(=O)c1c(S)c(S(=O)(=O)[C@H]2CCN(C)O2)c(NO)c(S)c1Br: 0.0